**Conformers (computed, gas phase, atoms numbered as in the SMILES, hydrogens last, ±0.4 kJ/mol)**

**OB(O)C(c1ccccc1)c1ccccc1**

conformer: shape | ΔE (kJ/mol)
1: H17-O1-B2-O3 0°; O1-B2-O3-H18 177°; O1-B2-C4-C5 74°; B2-C4-C5-C6 30°; B2-C4-C11-C12 -96° | 0.00
2: H17-O1-B2-O3 179°; O1-B2-O3-H18 0°; O1-B2-C4-C5 144°; B2-C4-C5-C6 70°; B2-C4-C11-C12 -128° | 3.69
3: H17-O1-B2-O3 0°; O1-B2-O3-H18 -180°; O1-B2-C4-C5 68°; B2-C4-C5-C6 133°; B2-C4-C11-C12 61° | 9.90

**C=CC[C@@H](CC=O)C(F)(F)F**

1: C1-C2-C3-C4 -118°; C2-C3-C4-C5 57°; C3-C4-C5-C6 -89°; C4-C5-C6-O7 -14°; C3-C4-C8-F9 56° | 0.00
2: C1-C2-C3-C4 113°; C2-C3-C4-C5 -52°; C3-C4-C5-C6 -68°; C4-C5-C6-O7 -7°; C3-C4-C8-F9 52° | 0.74
3: C1-C2-C3-C4 -119°; C2-C3-C4-C5 68°; C3-C4-C5-C6 -147°; C4-C5-C6-O7 13°; C3-C4-C8-F9 -57° | 2.73
4: C1-C2-C3-C4 8°; C2-C3-C4-C5 71°; C3-C4-C5-C6 -142°; C4-C5-C6-O7 15°; C3-C4-C8-F9 -57° | 4.45
5: C1-C2-C3-C4 128°; C2-C3-C4-C5 165°; C3-C4-C5-C6 -75°; C4-C5-C6-O7 -5°; C3-C4-C8-F9 -60° | 5.20